Reaction thermochemistry, calculated (isolated molecules, 298.15 K, ±0.03 eV)

| reaction | type | ΔH (eV) |
| --- | --- | --- |
| C=CCNc1cccc(C(C)=O)c1 + CN → C=CCNc1cccc(C(C)=NC)c1 + O | imine formation with methylamine | 0.029 |
| C=CCNc1cccc(C(C)=O)c1 + CO → C=CCNc1cccc(C(C)(O)OC)c1 | addition of methanol to the carbonyl group | -0.280 |
| C=CCNc1cccc(C(C)=O)c1 + Br → CC(=O)c1cccc(NCC(C)Br)c1 | addition of hydrogen bromide to the C=C bond | -0.925 |
| C=CCNc1cccc(C(C)=O)c1 + [H][H] → C=CCNc1cccc(C(C)O)c1 | hydrogenation of the C=O bond | -0.514 |
| C=CCNc1cccc(C(C)=O)c1 + O → CC(=O)c1cccc(NCC(C)O)c1 | addition of water to the C=C bond | -0.612 |
| C=CCNc1cccc(C(C)=O)c1 + ClCl → C=CCNc1cc(C(C)=O)ccc1Cl + Cl | chlorination of the aromatic ring | -1.339 |
| C=CCNc1cccc(C(C)=O)c1 + C#N → C=CCNc1cccc(C(C)(O)C#N)c1 | addition of hydrogen cyanide to the carbonyl group | -0.354 |
| C=CCNc1cccc(C(C)=O)c1 + Br → CC(=O)c1cccc(NCCCBr)c1 | addition of hydrogen bromide to the C=C bond | -0.728 |
| C=CCNc1cccc(C(C)C)c1 + [H][H] → CCCNc1cccc(C(C)C)c1 | hydrogenation of the C=C bond | -1.312 |
| C=CCNc1cccc(C(C)C)c1 + ClCl → C=CCNc1cccc(C(C)CCl)c1 + Cl | chlorination of a saturated carbon | -1.244 |
| C=CCNc1cccc(C(C)C)c1 + O[N+](=O)[O-] → C=CCNc1cc(C(C)C)cc([N+](=O)[O-])c1 + O | nitration of the aromatic ring with nitric acid | -1.378 |
| C=CCNc1cccc(C(C)C)c1 + C → C=C + CCNc1cccc(C(C)C)c1 | exchange of groups with methane | 0.206 |
| C=CCNc1cccc(C(C)C)c1 + O → CC(O)CNc1cccc(C(C)C)c1 | addition of water to the C=C bond | -0.593 |
| C=CCNc1cccc(C(C)C)c1 + Cl → CC(Cl)CNc1cccc(C(C)C)c1 | addition of hydrogen chloride to the C=C bond | -0.806 |
| C=CCNc1cccc(C(C)C)c1 + Cl → CC(C)c1cccc(NCCCCl)c1 | addition of hydrogen chloride to the C=C bond | -0.685 |
| C=CCNc1cccc(C(C)C)c1 + ClCl → C=CCNc1cc(Cl)cc(C(C)C)c1 + Cl | chlorination of the aromatic ring | -1.302 |
| C=CCNc1cccc(C(F)(F)F)c1 + Br → CC(Br)CNc1cccc(C(F)(F)F)c1 | addition of hydrogen bromide to the C=C bond | -0.899 |
| C=CCNc1cccc(C(F)(F)F)c1 + ClCl → C=CCNc1ccc(Cl)c(C(F)(F)F)c1 + Cl | chlorination of the aromatic ring | -1.119 |
| C=CCNc1cccc(C(F)(F)F)c1 + O[N+](=O)[O-] → C=CCNc1ccc([N+](=O)[O-])c(C(F)(F)F)c1 + O | nitration of the aromatic ring with nitric acid | -1.031 |
| C=CCNc1cccc(C(F)(F)F)c1 + [H][H] → CCCNc1cccc(C(F)(F)F)c1 | hydrogenation of the C=C bond | -1.329 |
| C=CCNc1cccc(C(F)(F)F)c1 + C → C=CC + CNc1cccc(C(F)(F)F)c1 | exchange of groups with methane | 0.158 |
| C=CCNc1cccc(C(F)(F)F)c1 + C=CC=C → FC(F)(F)c1cccc(NCC2CC=CCC2)c1 | Diels-Alder reaction with 1,3-butadiene | -1.738 |
| C=CCNc1cccc(C(F)(F)F)c1 + ClCl → C=CC(Cl)Nc1cccc(C(F)(F)F)c1 + Cl | chlorination of a saturated carbon | -1.407 |
| C=CCNc1cccc(C(F)(F)F)c1 + C → C=C + CCNc1cccc(C(F)(F)F)c1 | exchange of groups with methane | 0.193 |
| C=CCNc1cccc(C(N)=O)c1 + O → C=CCNc1cccc(C(=O)O)c1 + N | hydrolysis of the C(=O)-N bond | 0.002 |
| C=CCNc1cccc(C(N)=O)c1 + ClCl → C=CC(Cl)Nc1cccc(C(N)=O)c1 + Cl | chlorination of a saturated carbon | -1.433 |
| C=CCNc1cccc(C(N)=O)c1 + C → C=CCNc1cccc(C)c1 + NC=O | exchange of groups with methane | 0.383 |
| C=CCNc1cccc(C(N)=O)c1 + Br → NC(=O)c1cccc(NCCCBr)c1 | addition of hydrogen bromide to the C=C bond | -0.739 |
| C=CCNc1cccc(C(N)=O)c1 + ClCl → C=CCNc1cc(Cl)cc(C(N)=O)c1 + Cl | chlorination of the aromatic ring | -1.275 |
| C=CCNc1cccc(C(N)=O)c1 + Cl → CC(Cl)CNc1cccc(C(N)=O)c1 | addition of hydrogen chloride to the C=C bond | -0.824 |
| C=CCNc1cccc(C(N)=O)c1 + C=CC=C → NC(=O)c1cccc(NCC2CC=CCC2)c1 | Diels-Alder reaction with 1,3-butadiene | -1.748 |
| C=CCNc1cccc(C(N)=O)c1 + O[N+](=O)[O-] → C=CCNc1cccc(C(N)=O)c1[N+](=O)[O-] + O | nitration of the aromatic ring with nitric acid | -1.145 |
| C=CCNc1cccc(C=C)c1 + BrBr → C=Cc1cccc(NCC(Br)CBr)c1 | addition of bromine to the C=C bond | -1.303 |
| C=CCNc1cccc(C=C)c1 + Br → C=Cc1cccc(NCC(C)Br)c1 | addition of hydrogen bromide to the C=C bond | -0.897 |
| C=CCNc1cccc(C=C)c1 + O[N+](=O)[O-] → C=CCNc1cc(C=C)cc([N+](=O)[O-])c1 + O | nitration of the aromatic ring with nitric acid | -1.353 |
| C=CCNc1cccc(C=C)c1 + O → C=Cc1cccc(NCC(C)O)c1 | addition of water to the C=C bond | -0.602 |
| C=CCNc1cccc(C=C)c1 + O → C=CCNc1cccc(CCO)c1 | addition of water to the C=C bond | -0.331 |
| C=CCNc1cccc(C=C)c1 + Cl → C=CCNc1cccc(C(C)Cl)c1 | addition of hydrogen chloride to the C=C bond | -0.617 |
| C=CCNc1cccc(C=C)c1 + C=CC=C → C=CCNc1cccc(C2CC=CCC2)c1 | Diels-Alder reaction with 1,3-butadiene | -1.622 |
| C=CCNc1cccc(C=C)c1 + ClCl → C=CCNc1ccc(Cl)c(C=C)c1 + Cl | chlorination of the aromatic ring | -1.237 |
| C=CCNc1cccc(C=O)c1 + Cl → O=Cc1cccc(NCCCCl)c1 | addition of hydrogen chloride to the C=C bond | -0.662 |
| C=CCNc1cccc(C=O)c1 + C#N → C=CCNc1cccc(C(O)C#N)c1 | addition of hydrogen cyanide to the carbonyl group | -0.353 |
| C=CCNc1cccc(C=O)c1 + [H][H] → CCCNc1cccc(C=O)c1 | hydrogenation of the C=C bond | -1.337 |
| C=CCNc1cccc(C=O)c1 + [H][H] → C=CCNc1cccc(CO)c1 | hydrogenation of the C=O bond | -0.562 |
| C=CCNc1cccc(C=O)c1 + O → C=CCNc1cccc(C(O)O)c1 | hydration of the carbonyl group | -0.114 |
| C=CCNc1cccc(C=O)c1 + BrBr → O=Cc1cccc(NCC(Br)CBr)c1 | addition of bromine to the C=C bond | -1.312 |
| C=CCNc1cccc(C=O)c1 + ClCl → C=CCNc1cc(C=O)ccc1Cl + Cl | chlorination of the aromatic ring | -1.335 |
| C=CCNc1cccc(C=O)c1 + O[N+](=O)[O-] → C=CCNc1cccc(C=O)c1[N+](=O)[O-] + O | nitration of the aromatic ring with nitric acid | -1.128 |